# Conformers, computed (isolated molecules, atoms numbered as in the SMILES, hydrogens last, ±0.4 kJ/mol)

## C=C(C)C/N=C/C(F)F

| conformer | shape | ΔE (kJ/mol) |
| --- | --- | --- |
| 1 | C1-C2-C4-N5 122°; C2-C4-N5-C6 -122°; N5-C6-C7-F8 121° | 0.0 |
| 2 | C1-C2-C4-N5 5°; C2-C4-N5-C6 -117°; N5-C6-C7-F8 -121° | 1.3 |
| 3 | C1-C2-C4-N5 -121°; C2-C4-N5-C6 -118°; N5-C6-C7-F8 -120° | 1.7 |
| 4 | C1-C2-C4-N5 0°; C2-C4-N5-C6 -180°; N5-C6-C7-F8 -122° | 7.7 |

## C=C(C)C/N=C\C(F)F

| conformer | shape | ΔE (kJ/mol) |
| --- | --- | --- |
| 1 | C1-C2-C4-N5 125°; C2-C4-N5-C6 -102°; N5-C6-C7-F8 163° | 0.0 |
| 2 | C1-C2-C4-N5 119°; C2-C4-N5-C6 -120°; N5-C6-C7-F8 71° | 0.8 |
| 3 | C1-C2-C4-N5 116°; C2-C4-N5-C6 117°; N5-C6-C7-F8 75° | 3.2 |

## C[C@]1(N)C[C@H](C(=O)C(=O)N[C@H]2NCCS2)[C@@H](C=O)O1

| conformer | shape | ΔE (kJ/mol) |
| --- | --- | --- |
| 1 | C1-C2-N3-H23 59°; C4-C5-C6-O7 -23°; C5-C6-C8-O9 -18°; C6-C8-N10-C11 -171°; C8-N10-C11-N12 62° | 0.0 |
| 2 | C1-C2-N3-H23 -73°; C4-C5-C6-O7 -112°; C5-C6-C8-O9 0°; C6-C8-N10-C11 -173°; C8-N10-C11-N12 -54°; hydrogen bond N12-H···O9 2.13 Å | 2.4 |
| 3 | C1-C2-N3-H23 55°; C4-C5-C6-O7 8°; C5-C6-C8-O9 3°; C6-C8-N10-C11 179°; C8-N10-C11-N12 104°; hydrogen bond N3-H···O18 2.26 Å | 2.6 |
| 4 | C1-C2-N3-H23 61°; C4-C5-C6-O7 -4°; C5-C6-C8-O9 0°; C6-C8-N10-C11 176°; C8-N10-C11-N12 110° | 4.0 |
| 5 | C1-C2-N3-H23 -62°; C4-C5-C6-O7 -5°; C5-C6-C8-O9 -2°; C6-C8-N10-C11 177°; C8-N10-C11-N12 108° | 14.3 |

## C[C@]1(N)C[C@H](C(=O)C(=O)N[C@@H]2NCCS2)[C@@H](C=O)O1

| conformer | shape | ΔE (kJ/mol) |
| --- | --- | --- |
| 1 | C1-C2-N3-H23 46°; C4-C5-C6-O7 -112°; C5-C6-C8-O9 0°; C6-C8-N10-C11 -179°; C8-N10-C11-N12 -91° | 0.0 |
| 2 | C1-C2-N3-H23 65°; C4-C5-C6-O7 -111°; C5-C6-C8-O9 2°; C6-C8-N10-C11 -179°; C8-N10-C11-N12 -90° | 2.3 |
| 3 | C1-C2-N3-H23 46°; C4-C5-C6-O7 -115°; C5-C6-C8-O9 1°; C6-C8-N10-C11 180°; C8-N10-C11-N12 -176° | 2.7 |
| 4 | C1-C2-N3-H23 47°; C4-C5-C6-O7 -112°; C5-C6-C8-O9 2°; C6-C8-N10-C11 174°; C8-N10-C11-N12 54°; hydrogen bond N12-H···O9 2.14 Å | 3.1 |
| 5 | C1-C2-N3-H23 45°; C4-C5-C6-O7 -114°; C5-C6-C8-O9 2°; C6-C8-N10-C11 -178°; C8-N10-C11-N12 -107° | 4.2 |